# Computed bond strengths (gas phase, 298.15 K, some bonds left out, from a machine-learned potential, ±2 kJ/mol)

## CN(C)c1c[nH]c2cc(C(F)(F)F)ccc12

| bond | radicals formed | bond dissociation enthalpy (kJ/mol) |
| --- | --- | --- |
| C-F | CN(C)c1c[nH]c2cc([C](F)F)ccc12 + [F] (fluorine atom) | 500.8 |
| C-H | CN(C)c1c[nH]c2[c]c(C(F)(F)F)ccc12 + [H] (hydrogen atom) | 480.8 |
| C-H | CN(C)c1c[nH]c2cc(C(F)(F)F)[c]cc12 + [H] (hydrogen atom) | 478.7 |
| C-H | CN(C)c1c[nH]c2cc(C(F)(F)F)c[c]c12 + [H] (hydrogen atom) | 472.4 |
| C-C | CN(C)c1c[nH]c2c[c]ccc12 + F[C](F)F | 468.5 |
| C-H | CN(C)c1[c][nH]c2cc(C(F)(F)F)ccc12 + [H] (hydrogen atom) | 462.4 |
| C-N | C[N]C + FC(F)(F)c1ccc2[c]c[nH]c2c1 | 418.2 |
| C-H | [CH2]N(C)c1c[nH]c2cc(C(F)(F)F)ccc12 + [H] (hydrogen atom) | 385.5 |
| N-H | CN(C)C1=C[N]c2cc(C(F)(F)F)ccc21 + [H] (hydrogen atom) | 338.3 |
| C-N | [CH3] (methyl radical) + C[N]c1c[nH]c2cc(C(F)(F)F)ccc12 | 273.5 |

## Nc1cn(C(=O)O)nn1

| bond | radicals formed | bond dissociation enthalpy (kJ/mol) |
| --- | --- | --- |
| C-H | Nc1[c]n(C(=O)O)nn1 + [H] (hydrogen atom) | 518.5 |
| C-O | Nc1cn([C]=O)nn1 + [OH] (hydroxyl radical) | 473.5 |
| C-N | [NH2] (amino radical) + O=C(O)n1c[c]nn1 | 469.2 |
| N-H | [NH]c1cn(C(=O)O)nn1 + [H] (hydrogen atom) | 385.3 |
| C-N | NC1=C[N]N=N1 + O=[C]O | 345.8 |

## N#CC=Cc1ccc(N)cc1

| bond | radicals formed | bond dissociation enthalpy (kJ/mol) |
| --- | --- | --- |
| C-C | [C]#N + [CH]=Cc1ccc(N)cc1 | 559.9 |
| C-C | [CH]=CC#N + Nc1cc[c]cc1 | 510.8 |
| C-H | N#CC=Cc1c[c]c(N)cc1 + [H] (hydrogen atom) | 475.5 |
| C-H | N#CC=Cc1[c]cc(N)cc1 + [H] (hydrogen atom) | 473.2 |
| C-H | N#C[C]=Cc1ccc(N)cc1 + [H] (hydrogen atom) | 445.0 |
| C-N | N#CC=Cc1cc[c]cc1 + [NH2] (amino radical) | 442.7 |
| C-H | N#CC=[C]c1ccc(N)cc1 + [H] (hydrogen atom) | 442.4 |
| N-H | N#CC=Cc1ccc([NH])cc1 + [H] (hydrogen atom) | 378.0 |

## O=C(C=CCO)Oc1ccccc1

| bond | radicals formed | bond dissociation enthalpy (kJ/mol) |
| --- | --- | --- |
| C-H | O=C(C=CCO)Oc1[c]cccc1 + [H] (hydrogen atom) | 479.9 |
| C-H | O=C(C=CCO)Oc1cc[c]cc1 + [H] (hydrogen atom) | 474.2 |
| C-H | O=C(C=CCO)Oc1c[c]ccc1 + [H] (hydrogen atom) | 472.5 |
| C-H | O=C([C]=CCO)Oc1ccccc1 + [H] (hydrogen atom) | 469.0 |
| C-H | O=C(C=[C]CO)Oc1ccccc1 + [H] (hydrogen atom) | 449.4 |
| O-H | [O]CC=CC(=O)Oc1ccccc1 + [H] (hydrogen atom) | 441.5 |
| C-O | [O]C(=O)C=CCO + [c]1ccccc1 (phenyl radical) | 419.5 |
| C-C | [CH]=CC(=O)Oc1ccccc1 + [CH2]O | 416.9 |
| C-H | O=C(C=C[CH]O)Oc1ccccc1 + [H] (hydrogen atom) | 323.1 |
| C-O | [CH2]C=CC(=O)Oc1ccccc1 + [OH] (hydroxyl radical) | 322.8 |
| C-O | O=[C]C=CCO + [O]c1ccccc1 (phenoxy radical) | 317.8 |